Bonds broken and formed (calculated, gas phase, 298.15 K, bond dissociation enthalpies in kcal/mol, machine-learned potential, ±0.5 kcal/mol)

C=COC[N+](=O)[O-] + Cl → O=[N+]([O-])COC=CCl + [H][H]: ΔH 18.7 kcal/mol
  broken: C-H in C=COC[N+](=O)[O-] 112.9, Cl-H in Cl 103.0
  formed: C-Cl in O=[N+]([O-])COC=CCl 93.1, H-H in [H][H] 104.1